**Isomers of C11H10F2O2, computed (isolated molecules, 298.15 K, machine-learned potential, ±0.7 kcal/mol)**

isomer	relative enthalpy (kcal/mol)
O=C[C@@H](/C=C\Oc1ccccc1)C(F)F	29.7
O=C(/C=C/CF)OCc1ccc(F)cc1	14.8
O=C(CCF)C(=O)Cc1ccc(F)cc1	13.7
O=C(Cc1ccccc1)C(=O)CC(F)F	6.6
O=C(CCC(=O)C(F)F)c1ccccc1	5.4
O=C1OC[C@@H](CF)[C@@H]1c1ccc(F)cc1	0.0